A distorted molecule, calculated positions (Å) and forces (eV/Å, ±0.009). Atoms in the order of the SMILES, hydrogens last

# CN(C)C1=C[C@@H](c2ccccc2)C1

Energy above the relaxed shape: 2.486 eV

{"atoms": ["C", "N", "C", "C", "C", "C", "C", "C", "C", "C", "C", "C", "C", "H", "H", "H", "H", "H", "H", "H", "H", "H", "H", "H", "H", "H", "H", "H"],
 "positions": [[-0.735, -0.999, 3.272], [-1.314, 0.163, 2.637], [-1.105, 1.348, 3.179], [-1.078, 0.098, 1.219], [-0.861, 1.15, 0.326], [-0.936, 0.1, -0.83], [0.219, 0.018, -1.765], [1.585, 0.206, -1.268], [2.703, -0.015, -2.126], [2.488, -0.233, -3.349], [1.205, -0.447, -4.033], [0.099, -0.336, -3.192], [-1.154, -1.013, 0.243], [-1.232, -1.092, 4.235], [-0.979, -1.944, 2.761], [0.323, -0.936, 3.425], [-1.666, 2.219, 2.71], [-1.394, 1.365, 4.262], [-0.039, 1.745, 3.262], [-0.879, 2.225, 0.29], [-1.854, 0.186, -1.469], [1.715, 0.473, -0.242], [3.613, 0.228, -1.655], [3.313, -0.351, -4.126], [0.989, -0.674, -4.94], [-0.93, -0.342, -3.577], [-0.317, -1.624, 0.331], [-2.037, -1.541, 0.197]],
 "forces": [[-1.389, -0.577, 0.991], [-0.16, -5.106, -4.971], [0.976, 6.179, 3.536], [-0.483, 3.857, 1.291], [-0.791, -3.431, 0.065], [-1.155, 1.099, -1.017], [3.55, -0.527, -0.926], [-2.806, -1.046, -1.582], [-1.452, 2.225, 7.018], [-0.337, -2.566, -10.875], [0.841, 1.93, 9.063], [-0.359, 1.078, 1.819], [1.425, 2.186, -0.005], [0.258, -0.051, 0.342], [0.124, 0.648, -0.193], [0.837, 0.146, 0.002], [0.415, -1.338, 0.276], [-0.134, -0.16, -0.754], [-0.526, -0.66, -0.57], [0.232, 0.039, 0.292], [0.49, 0.085, 0.602], [0.105, 0.129, 0.473], [1.308, -0.173, -0.11], [-0.594, 0.285, 1.451], [-0.248, -1.281, -5.988], [0.44, -0.376, -0.002], [1.345, -1.484, -0.084], [-1.915, -1.109, -0.144]]}